Isomers (computed, isolated molecules, 298.15 K)

C9H16N2OS (±0.6 kcal/mol)

| isomer | ΔH relative to the lowest isomer listed (kcal/mol) |
| --- | --- |
| CC(C)CN(C)COc1cscn1 | 36.9 |
| CN[C@H]1CN(C=O)[C@]2(S)CCC[C@H]12 | 18.0 |
| NC(=O)[C@H]1NC[C@@H]2CCCC[C@H]2S1 | 0.0 |

C5H8BNO4 (±0.5 kcal/mol)

| isomer | ΔH relative to the lowest isomer listed (kcal/mol) |
| --- | --- |
| O=C(C[C@H]1CO1)/N=C/B(O)O | 72.4 |
| C=C/C=N/OC(=O)CB(O)O | 70.8 |
| OCCc1cc(B(O)O)on1 | 62.8 |
| O=C1N[C@H]([C@H]2CO2)[C@@H]1B(O)O | 62.3 |
| CC#C[C@H](NB(O)O)C(=O)O | 38.3 |
| CC(=O)/C=N/C(=O)CB(O)O | 38.1 |
| CC(=O)[C@H]1C(=O)N[C@H]1B(O)O | 37.1 |
| COC(=O)/C=C/C=N/B(O)O | 36.6 |
| CC(=O)OC[C@H](C#N)B(O)O | 27.7 |
| O=C(O)C/C=C/C=N/B(O)O | 26.8 |
| N#CCCOC(=O)CB(O)O | 26.1 |
| C[C@H]1C(=O)NC(=O)[C@@H]1B(O)O | 0.0 |

C4H3N5O4S (±0.6 kcal/mol)

| isomer | ΔH relative to the lowest isomer listed (kcal/mol) |
| --- | --- |
| CS(=O)(=O)c1nc([N+](=O)[O-])n(C#N)n1 | 32.6 |
| O=S(=O)(Nc1nnon1)c1ncco1 | 0.0 |

C6H9NO3 (±0.2 kcal/mol)

| isomer | ΔH relative to the lowest isomer listed (kcal/mol) |
| --- | --- |
| CC(=O)/C=N\COC(C)=O | 4.7 |
| CC(=O)/C=N/COC(C)=O | 0.0 |

C10H10N6OS (±0.8 kcal/mol)

| isomer | ΔH relative to the lowest isomer listed (kcal/mol) |
| --- | --- |
| C=C(NC(=O)c1cncnn1)c1n[nH]cc1SC | 24.6 |
| O=C(N[C@H]1CNCc2ccncc21)c1nnsn1 | 0.0 |

C12H12O4 (±0.7 kcal/mol)

| isomer | ΔH relative to the lowest isomer listed (kcal/mol) |
| --- | --- |
| COC(=O)/C=C/[C@H](C=O)Oc1ccccc1 | 45.8 |
| COc1ccc(CC(=O)/C=C(\O)C=O)cc1 | 40.0 |
| O=C(Cc1ccccc1)OC(=O)C[C@H]1CO1 | 36.7 |
| OC(O)(Cc1ccco1)Oc1ccccc1 | 29.7 |
| C=Cc1cccc(OC(C)=O)c1OC(C)=O | 19.8 |
| CC(=O)CC(=O)CC(=O)Oc1ccccc1 | 16.6 |
| COC(=O)c1cccc(C(=O)CC(C)=O)c1 | 12.8 |
| O=C(O)CC(=O)C(=O)CCc1ccccc1 | 10.4 |
| O=C(O)CCC(=O)C(=O)Cc1ccccc1 | 9.0 |
| COC(=O)C/C=C/c1cccc(C(=O)O)c1 | 8.8 |
| CC(=O)CC(=O)OC(=O)Cc1ccccc1 | 8.3 |
| CC(=O)O[C@H]1C[C@H](c2ccccc2)C(=O)O1 | 0.0 |